Distorted molecules, calculated positions (pm) and forces (nN, ±0.014). Atoms in the order of the SMILES, hydrogens last

Nc1ccc(Cc2cccc(Cl)c2)cc1:

Energy above the relaxed shape: 348 zJ

atom x y z Fx Fy Fz
N1 -364.7 -24.1 -283.8 -1.397 5.572 -0.668
C2 -242.3 -39.7 -227.6 2.226 6.319 2.567
C3 -164.9 80.6 -183.4 -2.119 -8.406 -2.440
C4 -42.7 58.5 -129.9 1.646 6.947 2.611
C5 2.8 -64.8 -96.2 2.137 -2.356 1.070
C6 136.8 -83.0 -25.1 -0.011 9.462 -5.619
C7 148.4 1.9 94.7 -0.236 -1.828 5.421
C8 62.3 -30.1 204.7 2.365 3.933 3.101
C9 68.1 32.4 333.7 5.901 1.795 -8.583
C10 172.8 134.6 344.7 -8.170 -5.079 4.168
C11 251.5 161.1 245.8 4.584 -0.423 -6.370
Cl12 370.4 281.2 265.3 1.265 1.302 0.087
C13 252.1 88.8 123.1 -1.748 0.953 -1.671
C14 -75.4 -173.3 -129.1 3.345 0.748 1.804
C15 -194.9 -159.5 -188.7 -1.973 -2.800 -2.329
H16 -402.8 -96.0 -335.4 -1.090 -2.888 -1.637
H17 -385.2 68.3 -328.9 0.773 -2.344 1.291
H18 -203.9 170.8 -206.3 -1.525 4.633 -0.851
H19 12.6 155.8 -93.2 -1.198 -3.373 -1.326
H20 216.2 -40.2 -96.7 -1.500 -1.032 1.106
H21 162.8 -177.6 -16.5 1.406 -7.216 1.579
H22 -8.5 -102.7 194.3 -3.066 -2.904 -0.960
H23 -8.1 13.2 398.1 -2.476 -0.654 3.556
H24 175.2 185.8 434.3 0.575 1.887 2.532
H25 313.3 112.9 36.2 0.692 0.405 1.059
H26 -32.8 -266.2 -104.2 0.016 -2.079 0.254
H27 -248.0 -246.9 -221.9 -0.423 -0.573 0.253

Bond to hydrogen, length, relaxed length, force on H away from its neighbour:
N1–H16 96.4 100.8 3.463
N1–H17 104.8 100.6 -2.772
C3–H18 100.9 108.2 4.924
C4–H19 117.8 108.3 -3.762
C6–H20 115.2 109.2 -2.105
C6–H21 98.5 109.1 7.440
C8–H22 101.9 108.2 4.296
C9–H23 101.6 108.1 4.235
C10–H24 103.2 108.0 3.147
C13–H25 109.0 108.1 -0.366
C14–H26 105.2 108.3 1.903
C15–H27 107.5 108.2 0.597

COCCC[C@@H](Br)SC:

Energy above the relaxed shape: 170 zJ

atom x y z Fx Fy Fz
C1 -132.7 360.9 46.7 4.023 0.582 -2.260
O2 -80.3 232.6 58.2 -2.276 -1.237 0.712
C3 -176.6 135.4 11.1 2.071 1.567 2.364
C4 -113.7 5.4 37.8 -2.885 -3.852 -1.454
C5 12.6 -18.4 -36.4 -6.907 -8.031 -5.438
C6 75.9 -154.6 -15.8 0.774 -0.265 2.774
Br7 -33.4 -310.0 -69.8 -0.597 0.538 -0.024
S8 233.5 -163.6 -99.6 -0.387 1.452 -0.088
C9 296.0 -311.7 -31.1 2.745 -2.224 1.372
H10 -218.8 382.6 100.0 -2.936 0.013 1.898
H11 -145.0 383.6 -58.0 -0.861 0.299 -0.943
H12 -53.3 426.1 77.8 0.393 0.804 0.679
H13 -273.4 137.3 62.1 0.172 0.901 0.266
H14 -191.1 156.3 -92.3 -0.464 -0.223 -1.734
H15 -191.1 -67.0 4.5 0.770 -0.065 0.018
H16 -102.9 -20.0 141.1 0.246 0.735 1.459
H17 -8.9 -7.4 -145.2 0.168 -0.170 0.756
H18 71.9 52.6 -15.6 8.007 7.927 2.810
H19 87.6 -172.6 95.8 0.138 0.203 -2.129
H20 311.5 -310.1 80.0 -1.037 0.119 -1.407
H21 240.5 -399.9 -64.5 -0.182 0.381 0.530
H22 399.6 -327.2 -68.1 -0.971 0.546 -0.163

Bond to hydrogen, length, relaxed length, force on H away from its neighbour:
C1–H10 103.6 109.4 3.421
C1–H11 107.8 109.5 1.077
C1–H12 107.3 108.5 0.976
C3–H13 109.4 109.7 -0.013
C3–H14 106.5 109.8 1.703
C4–H15 111.1 109.0 -0.500
C4–H16 106.9 109.3 1.260
C5–H17 111.4 109.2 -0.787
C5–H18 94.8 109.1 11.560
C6–H19 113.6 108.8 -2.109
C9–H20 112.2 108.8 -1.535
C9–H21 109.4 108.6 -0.377
C9–H22 111.1 108.7 -0.927

CO/C(C[SiH3])=N\CCl:

Energy above the relaxed shape: 43 zJ

atom x y z Fx Fy Fz
C1 -229.4 33.7 86.2 -0.470 -0.682 -5.058
O2 -147.6 -36.1 -16.2 -1.100 1.642 2.665
C3 -14.5 -14.8 -11.8 0.354 -0.327 -0.129
C4 52.8 73.2 91.5 -0.805 -1.773 -0.339
Si5 239.9 75.8 70.8 -1.073 1.143 -2.042
N6 58.2 -72.5 -98.0 1.765 -0.430 0.013
C7 -0.8 -159.8 -194.3 -2.403 2.137 1.121
Cl8 -73.9 -57.8 -324.1 -0.100 -0.171 -0.457
H9 -203.9 6.0 182.4 0.925 -1.122 2.924
H10 -219.6 139.9 72.5 0.036 0.660 -0.033
H11 -330.5 2.6 60.2 0.211 0.171 0.396
H12 9.7 170.6 86.6 -0.296 1.520 -0.044
H13 27.8 35.7 191.0 0.070 -0.053 0.159
H14 275.1 131.5 -64.8 -0.087 -0.199 1.031
H15 286.3 164.5 176.6 0.481 0.286 0.455
H16 291.9 -56.7 83.0 0.651 -1.172 0.394
H17 -84.8 -216.5 -153.6 0.455 -0.272 -0.208
H18 72.9 -217.5 -241.2 1.386 -1.361 -0.844

Bond to hydrogen, length, relaxed length, force on H away from its neighbour:
C1–H9 103.3 108.8 3.252
C1–H10 107.5 108.8 0.659
C1–H11 108.9 108.5 -0.339
C4–H12 106.6 109.4 1.510
C4–H13 109.2 109.3 0.147
Si5–H14 150.8 147.0 -1.021
Si5–H15 145.7 148.1 0.658
Si5–H16 142.9 147.1 1.358
C7–H17 109.2 108.8 -0.286
C7–H18 104.7 108.2 2.104

NCC[C@@H](N)Oc1ccccc1:

Energy above the relaxed shape: 48 zJ

atom x y z Fx Fy Fz
N1 51.8 283.1 102.7 -0.044 -0.010 -0.172
C2 162.5 250.4 12.5 0.890 -0.749 1.439
C3 115.0 196.5 -117.7 -4.006 6.173 -3.586
C4 9.0 92.4 -113.5 0.176 -1.209 0.448
N5 -25.6 45.6 -244.1 0.108 0.151 -0.006
O6 68.7 -8.2 -29.1 -0.416 -0.794 0.328
C7 -11.8 -105.7 21.3 0.053 -0.058 0.027
C8 -150.4 -110.2 6.7 0.010 -0.012 0.015
C9 -222.3 -214.3 65.6 0.008 0.019 -0.013
C10 -158.2 -313.6 138.0 -0.016 -0.019 -0.003
C11 -19.6 -308.5 151.6 0.042 -0.054 0.052
C12 53.1 -205.8 93.9 -0.027 -0.026 0.001
H13 13.1 197.9 141.2 0.002 -0.007 0.008
H14 86.3 336.2 181.5 0.006 -0.015 -0.054
H15 221.5 340.8 -2.4 -0.085 -0.090 -0.220
H16 229.2 174.0 53.2 0.221 0.198 0.548
H17 193.7 172.0 -185.0 1.314 -0.913 -0.449
H18 61.0 287.7 -173.5 1.669 -2.821 1.627
H19 -81.2 128.8 -64.3 0.116 0.167 -0.001
H20 -91.9 -30.4 -240.8 -0.013 0.039 0.041
H21 56.8 13.1 -292.8 0.006 -0.021 0.001
H22 -203.9 -34.3 -48.2 -0.013 0.007 -0.005
H23 -329.8 -216.6 53.8 -0.020 -0.001 0.000
H24 -214.9 -393.8 182.9 0.012 0.017 -0.009
H25 32.1 -385.2 207.7 -0.015 0.025 -0.019
H26 160.6 -200.7 103.8 0.023 0.002 0.004

Bond to hydrogen, length, relaxed length, force on H away from its neighbour:
N1–H13 101.2 101.2 0.008
N1–H14 101.1 101.1 -0.048
C2–H15 109.0 109.0 -0.091
C2–H16 109.3 109.3 0.201
C3–H17 106.4 109.3 1.466
C3–H18 119.8 109.0 -3.658
C4–H19 109.0 109.0 -0.041
N5–H20 100.9 100.9 -0.019
N5–H21 101.1 101.1 0.011
C8–H22 107.9 107.9 0.014
C9–H23 108.2 108.2 0.020
C10–H24 108.0 108.0 -0.023
C11–H25 108.2 108.2 -0.035
C12–H26 108.1 108.1 0.023

C=CC#CCC=C:

Energy above the relaxed shape: 751 zJ

atom x y z Fx Fy Fz
C1 70.6 186.2 252.1 5.424 -3.197 -5.778
C2 -27.9 108.1 232.6 -5.341 -7.114 -6.006
C3 -33.0 -0.4 117.8 1.973 23.380 24.776
C4 -40.0 -75.6 39.9 -2.224 -19.944 -25.635
C5 -46.6 -164.5 -91.2 -2.653 -7.619 16.845
C6 -10.3 -121.2 -211.6 2.199 16.545 6.637
C7 22.5 2.5 -242.0 0.357 7.761 2.794
H8 161.7 165.1 198.5 0.262 0.566 -0.414
H9 80.0 235.5 334.3 0.294 5.929 7.422
H10 -120.3 119.0 284.0 -0.850 -0.278 0.868
H11 34.5 -243.7 -52.6 -2.954 1.264 -1.706
H12 -153.0 -219.8 -82.3 3.873 1.678 -0.826
H13 -10.2 -169.5 -284.6 -0.463 -13.822 -17.065
H14 21.4 87.4 -157.1 0.107 -3.346 -2.952
H15 41.4 49.2 -341.1 -0.003 -1.806 1.041

Bond to hydrogen, length, relaxed length, force on H away from its neighbour:
C1–H8 107.8 108.1 0.317
C1–H9 96.3 107.9 9.398
C2–H10 106.3 108.3 1.130
C5–H11 119.7 109.3 -3.386
C5–H12 120.2 109.3 -4.260
C6–H13 87.5 108.4 21.858
C7–H14 120.1 108.0 -4.454
C7–H15 111.2 108.1 -1.687

O=S(=O)(O)OCc1cccs1:

Energy above the relaxed shape: 1431 zJ

atom x y z Fx Fy Fz
O1 103.6 -85.5 348.1 -0.685 3.227 -1.791
S2 31.2 -30.4 237.1 5.533 -9.868 0.362
O3 -105.3 -9.1 240.0 -4.191 3.125 0.382
O4 111.0 89.1 164.1 10.280 -3.226 20.705
O5 34.8 -177.0 128.2 -0.542 7.685 1.770
C6 -65.7 -154.1 17.9 21.307 5.118 -4.583
C7 -32.5 -38.4 -77.4 16.593 -33.959 4.662
C8 -86.5 60.8 -88.1 -18.654 31.174 0.523
C9 -33.2 157.8 -167.4 7.067 -1.018 -7.270
C10 104.6 85.5 -255.9 -9.152 7.792 4.894
S11 113.5 -56.5 -177.8 0.294 -2.904 0.777
H12 68.1 89.3 95.8 -11.502 1.995 -20.924
H13 -47.4 -247.5 -6.9 1.285 -6.869 -5.446
H14 -148.1 -162.2 46.8 -20.403 0.627 7.888
H15 -172.8 100.5 -21.1 1.947 -1.882 -1.915
H16 -80.2 249.9 -192.1 0.148 1.000 -0.442
H17 151.1 160.3 -321.2 0.673 -2.016 0.406

Bond to hydrogen, length, relaxed length, force on H away from its neighbour:
O4–H12 80.7 97.0 23.841
C6–H13 98.4 108.5 8.135
C6–H14 87.7 108.7 21.712
C8–H15 116.2 108.0 -3.192
C9–H16 106.3 107.9 0.904
C10–H17 109.6 107.6 -1.332

C=CC/C=C\CO[C@@H](C=C)C1CCC1:

Energy above the relaxed shape: 156 zJ

atom x y z Fx Fy Fz
C1 107.2 124.3 -290.9 0.051 0.003 0.056
C2 80.5 1.6 -335.4 -0.006 -0.038 -0.021
C3 120.5 -126.8 -267.6 -0.007 0.006 -0.054
C4 216.7 -107.4 -154.6 0.027 0.030 -0.054
C5 197.1 -136.4 -25.7 -0.023 -0.028 0.034
C6 73.3 -195.3 34.8 0.027 -0.013 0.016
O7 3.9 -99.7 114.3 -0.007 0.041 0.019
C8 -69.5 -6.8 36.3 0.080 -0.032 -0.025
C9 -203.5 -61.2 -4.6 -0.065 0.015 -0.013
C10 -257.8 -173.0 43.0 0.013 0.029 -0.019
C11 -85.7 120.9 116.7 0.025 0.246 -0.321
C12 40.7 191.7 170.0 1.780 4.471 -3.044
C13 -38.6 225.4 298.3 0.080 0.339 -0.064
C14 -136.9 111.7 262.2 0.279 -0.035 -0.027
H15 162.3 140.8 -199.2 -0.022 0.004 -0.024
H16 74.3 211.4 -345.6 -0.015 0.017 -0.009
H17 24.7 -9.8 -427.7 0.002 -0.012 0.017
H18 30.2 -178.4 -234.5 0.001 -0.005 0.000
H19 166.3 -192.0 -342.8 -0.014 0.016 0.029
H20 311.7 -62.8 -182.4 -0.013 -0.003 0.010
H21 276.3 -113.4 44.6 0.013 0.011 0.013
H22 100.2 -275.6 103.4 -0.008 0.003 -0.006
H23 6.5 -236.9 -40.8 -0.009 0.004 -0.005
H24 -12.5 17.9 -54.1 0.002 0.017 0.001
H25 -258.1 -0.7 -76.4 0.021 -0.018 0.022
H26 -204.8 -233.8 114.9 -0.004 -0.009 0.013
H27 -355.9 -205.3 11.3 0.012 -0.004 -0.002
H28 -146.9 190.7 59.3 -0.015 -0.024 0.032
H29 93.6 298.6 94.1 -2.509 -5.405 3.771
H30 118.8 118.6 190.1 0.274 0.335 -0.269
H31 13.8 218.7 393.4 0.048 0.008 -0.050
H32 -86.4 322.9 290.8 -0.019 -0.035 0.019
H33 -243.0 127.6 280.0 0.023 0.052 -0.039
H34 -106.2 17.2 306.8 -0.020 0.016 -0.002

Bond to hydrogen, length, relaxed length, force on H away from its neighbour:
C1–H15 108.2 108.2 -0.031
C1–H16 108.0 108.0 0.023
C2–H17 108.5 108.5 -0.014
C3–H18 109.1 109.1 0.002
C3–H19 109.6 109.6 -0.035
C4–H20 108.6 108.6 -0.015
C5–H21 108.4 108.4 0.020
C6–H22 109.0 109.0 -0.008
C6–H23 109.1 109.1 0.007
C8–H24 109.7 109.7 0.004
C9–H25 108.6 108.6 -0.035
C10–H26 108.1 108.1 0.012
C10–H27 108.0 108.0 -0.009
C11–H28 109.1 109.1 -0.024
C12–H29 141.4 108.7 -7.050
C12–H30 108.8 108.8 -0.078
C13–H31 108.8 108.8 -0.021
C13–H32 108.8 108.8 -0.024
C14–H33 108.8 108.8 -0.021
C14–H34 108.9 108.9 -0.020

N#C[C@@H](Cc1ccc(N)cc1)c1ccc(Cl)cc1:

Energy above the relaxed shape: 1270 zJ

atom x y z Fx Fy Fz
N1 203.1 -279.6 -323.9 0.625 -0.460 -0.730
C2 168.0 -194.7 -254.2 0.692 -3.517 -1.698
C3 109.9 -105.4 -166.8 -2.412 7.681 2.642
C4 -57.3 -98.2 -179.1 7.403 7.352 -4.671
C5 -103.1 25.6 -112.6 0.791 -10.712 5.211
C6 -99.1 145.7 -157.1 -1.951 11.906 -6.547
C7 -164.6 251.6 -86.8 6.318 7.834 -8.927
C8 -198.9 248.4 40.3 -4.316 0.824 1.883
N9 -257.5 347.8 108.7 -0.906 -7.108 8.574
C10 -217.0 123.3 80.9 2.970 -14.200 7.752
C11 -145.7 3.9 17.7 -5.859 2.920 3.598
C12 151.5 -112.3 -18.6 -4.206 -11.010 -10.922
C13 162.7 -9.0 49.8 3.580 9.428 9.910
C14 195.0 -29.3 193.8 -1.181 24.023 -6.223
C15 197.9 -132.7 251.9 0.770 -25.074 4.249
Cl16 238.4 -180.2 412.2 -0.157 1.044 0.234
C17 180.2 -265.1 155.4 -0.237 -2.335 7.184
C18 143.2 -250.0 28.5 2.920 7.285 5.227
H19 149.1 -3.2 -196.2 -1.188 -1.341 -0.150
H20 -88.1 -184.7 -144.0 -3.188 -6.126 2.621
H21 -77.4 -80.3 -284.3 0.034 -1.288 -0.535
H22 -71.2 178.2 -264.2 -0.291 -1.660 2.810
H23 -152.7 374.7 -134.9 -0.742 -6.264 1.769
H24 -272.0 431.8 79.7 -1.107 9.675 -4.372
H25 -311.9 327.4 196.8 2.058 0.003 -2.867
H26 -255.0 89.7 194.1 1.112 2.310 -4.787
H27 -156.9 -104.9 62.2 0.414 4.141 -1.335
H28 169.7 98.8 23.8 -0.611 -1.971 -0.843
H29 207.4 73.8 259.8 -0.307 -4.118 -2.871
H30 185.4 -380.7 203.0 -0.047 5.702 -1.614
H31 134.8 -330.3 -28.6 -0.980 -4.940 -4.572

Bond to hydrogen, length, relaxed length, force on H away from its neighbour:
C3–H19 113.3 109.2 -1.581
C4–H20 98.3 109.1 7.325
C4–H21 108.6 109.1 0.300
C6–H22 115.3 108.3 -3.147
C7–H23 132.7 108.3 -6.519
N9–H24 90.0 100.6 10.612
N9–H25 105.5 100.6 -3.455
C10–H26 124.0 108.2 -5.335
C11–H27 118.1 108.4 -4.358
C13–H28 111.1 108.2 -1.753
C14–H29 123.0 108.1 -5.022
C17–H30 125.1 107.8 -5.884
C18–H31 98.9 108.3 6.735